Enthalpies of isomers of C9H16ClNOS (computed, gas phase, 298.15 K, machine-learned potential, ±0.02 eV):

isomer: ΔH relative to the lowest isomer listed (eV)
- OCC[C@@]1(Cl)NC[C@H]2CCSC[C@@H]21: 0.759
- CS[C@@H]1CC[C@@H](NC(C)=O)[C@@H](Cl)C1: 0.000